A relaxed molecule: calculated positions (Å); atoms in the order of the SMILES, hydrogens last

# N/C=C/Cl

8
N/C=C/Cl
N 0.944 0.674 0.680
C 0.243 0.066 -0.358
C -1.006 -0.391 -0.270
Cl -1.841 -1.002 -1.654
H 0.553 0.521 1.596
H 1.932 0.483 0.672
H 0.760 0.040 -1.307
H -1.587 -0.392 0.640

Double bond: C2=C3

Angles: N1–C2–C3 125°, C2–C3–Cl4 121°